Geometry and vibrations, computed (isolated molecules, Å, at the energy minimum)

CP(C)c1ccc(-c2ccc(N)cc2)o1, C12H14NOP:

Harmonic vibrations (cm^-1): 19, 40, 70, 72, 102, 158, 188, 199, 208, 253, 282, 292, 299, 328, 374, 378, 411, 442, 508, 513, 608, 641, 642, 650, 682, 689, 723, 736, 798, 826, 832, 835, 847, 870, 891, 916, 938, 951, 955, 973, 973, 1030, 1033, 1082, 1091, 1146, 1156, 1200, 1224, 1304, 1310, 1313, 1318, 1328, 1358, 1376, 1464, 1470, 1470, 1476, 1483, 1523, 1563, 1618, 1638, 1658, 1675, 3033, 3035, 3122, 3123, 3132, 3133, 3173, 3174, 3194, 3207, 3253, 3266, 3570, 3673
Zero-point energy: 6.355 eV
Entropy at 298.15 K (vibrations below 60 cm^-1 counted as 60): 512.2 J/(mol K)
Rotational constants (GHz): 1.347, 0.243, 0.218

29
CP(C)c1ccc(-c2ccc(N)cc2)o1 C12H14NOP
C 1.396 -3.461 0.175
C -0.596 -0.357 0.863
C 2.164 -3.080 -0.928
C 0.341 -1.283 0.246
H -1.589 -1.320 2.550
O -0.685 0.886 0.316
H -1.576 2.519 -1.699
H 3.773 -3.566 -2.065
H 0.997 0.088 -1.268
C -2.097 0.808 2.039
H 1.501 -4.460 0.579
H -0.340 4.976 0.024
H -3.307 2.550 -1.300
H 0.341 3.348 -0.184
H -2.834 1.105 2.765
C -1.610 1.600 1.044
N 3.023 -3.990 -1.545
H 3.363 -4.717 -0.938
C 2.004 -1.791 -1.439
H -0.078 -2.895 1.606
C -1.446 -0.456 1.926
C -0.287 3.974 0.450
H -2.462 4.060 -1.654
C 1.106 -0.907 -0.860
P -1.992 3.303 0.597
C 0.502 -2.576 0.751
H 2.584 -1.482 -2.299
C -2.361 3.078 -1.190
H 0.163 4.046 1.439

CP(C)c1ccc(C#N)o1, C7H8NOP:

Harmonic vibrations (cm^-1): 41, 90, 101, 159, 190, 198, 208, 255, 304, 346, 420, 468, 554, 598, 642, 671, 690, 726, 819, 836, 886, 896, 919, 951, 974, 983, 1034, 1139, 1219, 1257, 1318, 1333, 1369, 1465, 1471, 1478, 1484, 1516, 1607, 2283, 3037, 3039, 3128, 3128, 3135, 3136, 3264, 3277
Zero-point energy: 3.660 eV
Entropy at 298.15 K (vibrations below 60 cm^-1 counted as 60): 424.4 J/(mol K)
Rotational constants (GHz): 2.305, 0.676, 0.605

18
CP(C)c1ccc(C#N)o1 C7H8NOP
N -1.356 -2.271 -3.515
H -0.140 -1.535 1.746
H 0.343 -0.793 3.286
C -0.989 -0.283 -1.918
C -0.231 0.686 -0.105
H -1.009 2.669 -0.527
C 2.215 -0.007 1.019
H -1.961 1.450 -2.799
C -1.185 -1.383 -2.791
C -0.894 1.641 -0.820
C -1.389 1.015 -1.999
H 2.780 0.658 0.368
C -0.174 -0.624 2.342
O -0.285 -0.507 -0.778
H 2.061 -0.961 0.515
H 2.797 -0.170 1.926
P 0.628 0.790 1.486
H -1.210 -0.375 2.563

CP(C)c1ccc(C2CC2)o1, C9H13OP:

Harmonic vibrations (cm^-1): 35, 69, 90, 91, 158, 191, 196, 209, 256, 293, 341, 412, 433, 438, 641, 649, 690, 696, 723, 795, 796, 829, 833, 864, 891, 902, 916, 919, 947, 972, 983, 1024, 1057, 1074, 1084, 1127, 1148, 1201, 1209, 1222, 1272, 1313, 1327, 1365, 1396, 1465, 1469, 1471, 1476, 1484, 1508, 1557, 1646, 3032, 3034, 3121, 3121, 3131, 3131, 3150, 3154, 3192, 3239, 3253, 3254, 3266
Zero-point energy: 5.408 eV
Entropy at 298.15 K (vibrations below 60 cm^-1 counted as 60): 452.6 J/(mol K)
Rotational constants (GHz): 1.649, 0.615, 0.527

24
CP(C)c1ccc(C2CC2)o1 C9H13OP
H 1.747 1.747 2.477
H 0.683 -0.711 3.337
H 0.619 -3.050 2.473
C -1.737 1.111 -2.166
H 0.405 -2.412 0.775
H -1.698 -1.258 1.449
H 0.268 -0.985 -2.331
C 1.271 1.406 1.575
C 0.588 0.240 1.425
C 0.511 1.261 -0.533
C 1.218 2.065 0.307
C -1.035 -1.582 2.236
H 1.725 -0.171 -2.941
H -1.937 0.175 -1.644
H 0.280 -0.258 -3.951
H -2.139 1.050 -3.177
H -1.512 -1.883 3.156
O 0.119 0.130 0.154
C 0.284 -0.857 2.345
P 0.065 1.467 -2.265
H 1.647 3.015 0.040
H -2.238 1.926 -1.647
C 0.230 -2.275 1.831
C 0.637 -0.151 -2.927